Electron affinities of radicals, calculated (gas phase, 298.15 K, ±0.5 kcal/mol)

radical,anion,electron affinity (kcal/mol)
[CH2]S(=O)CCc1ccc(N)cc1,[CH2-]S(=O)CCc1ccc(N)cc1,41.9
CS(=O)[CH]Cc1ccc(N)cc1,CS(=O)[CH-]Cc1ccc(N)cc1,38.1
CS(=O)CCc1ccc([NH])cc1,CS(=O)CCc1ccc([NH-])cc1,44.9
[CH2]S(=O)CCc1cccs1,[CH2-]S(=O)CCc1cccs1,43.3
CS(=O)[CH]Cc1cccs1,CS(=O)[CH-]Cc1cccs1,41.9
CSC[CH]C(=O)O,CSC[CH-]C(=O)O,47.3
CSCCC([O])=O,CSCCC(=O)[O-],83.5